Proton affinities (calculated, gas phase, 298.15 K, from a machine-learned potential, ±2 kJ/mol)

**C=CC=NC(F)F**

ion formed: atom | proton affinity (kJ/mol)
C=CC=[NH+]C(F)F: N | 873

**CC#CC(O)S**

CC#CC(O)[SH2+]: S | 798

**CCC=NCNC(C)=O**

CCC=[NH+]CNC(C)=O: N | 959
CCC=NCNC(C)=[OH+]: O | 941

**CC(=O)OCN=C=N**

CC(=O)OCN=C=[NH2+]: N | 859
CC(=O)OC[NH+]=C=N: N | 855
CC(=[OH+])OCN=C=N: O | 838
CC(=O)[OH+]CN=C=N: O | 746

**C1CSc2nsnc2C1**

C1CSc2[nH+]snc2C1: N | 876
C1CSc2ns[nH+]c2C1: N | 860
C1C[SH+]c2nsnc2C1: S | 798

**C=CC(CC)OC(C)=N**

C=CC(CC)OC(C)=[NH2+]: N | 963
C=CC(CC)[OH+]C(C)=N: O | 801